Calculated conformers (gas phase, atoms numbered as in the SMILES, hydrogens last, machine-learned potential, ±0.1 kcal/mol):

**O=S(=O)(N[C@H]1CCO[C@H]1C(O)(F)F)C1CCCCCCC1**

conformer: shape | energy above the lowest (kcal/mol)
1: O1-S2-N4-C5 -3°; S2-N4-C5-C6 89°; O8-C9-C10-O11 -40°; C9-C10-O11-H29 34°; O1-S2-C14-C15 -72°; hydrogen bond O11-H···O8 2.03 Å | 0.00
2: O1-S2-N4-C5 -146°; S2-N4-C5-C6 94°; O8-C9-C10-O11 -40°; C9-C10-O11-H29 34°; O1-S2-C14-C15 -51°; hydrogen bond O11-H···O8 2.03 Å | 0.80
3: O1-S2-N4-C5 20°; S2-N4-C5-C6 156°; O8-C9-C10-O11 -41°; C9-C10-O11-H29 34°; O1-S2-C14-C15 60°; hydrogen bond O11-H···O8 2.04 Å | 1.26
4: O1-S2-N4-C5 26°; S2-N4-C5-C6 142°; O8-C9-C10-O11 177°; C9-C10-O11-H29 -72°; O1-S2-C14-C15 53°; hydrogen bond O11-H···O1 1.81 Å | 2.00
5: O1-S2-N4-C5 144°; S2-N4-C5-C6 163°; O8-C9-C10-O11 -50°; C9-C10-O11-H29 -174°; O1-S2-C14-C15 50° | 3.41

**O=S(=O)(N[C@H]1CCO[C@H]2C[C@@H]12)c1ccccc1**

1: O1-S2-N4-C5 -24°; S2-N4-C5-C6 172°; O1-S2-C12-C13 -4° | 0.00
2: O1-S2-N4-C5 29°; S2-N4-C5-C6 151°; O1-S2-C12-C13 -7° | 0.08
3: O1-S2-N4-C5 160°; S2-N4-C5-C6 152°; O1-S2-C12-C13 -139° | 0.08
4: O1-S2-N4-C5 -160°; S2-N4-C5-C6 81°; O1-S2-C12-C13 142° | 0.40

**O=S(=O)(N[C@H]1CCO[C@@H]2C[C@H]21)c1ccccc1**

1: O1-S2-N4-C5 -178°; S2-N4-C5-C6 161°; O1-S2-C12-C13 157° | 0.00
2: O1-S2-N4-C5 -158°; S2-N4-C5-C6 162°; O1-S2-C12-C13 -40° | 0.26
3: O1-S2-N4-C5 175°; S2-N4-C5-C6 75°; O1-S2-C12-C13 -27° | 0.87
4: O1-S2-N4-C5 17°; S2-N4-C5-C6 68°; O1-S2-C12-C13 2° | 1.32
5: O1-S2-N4-C5 -161°; S2-N4-C5-C6 80°; O1-S2-C12-C13 -41° | 2.38

**O=S(=O)(N[C@H]1CCO[C@@H]2C[C@@H]21)c1ccccc1**

1: O1-S2-N4-C5 150°; S2-N4-C5-C6 73°; O1-S2-C12-C13 53° | 0.00
2: O1-S2-N4-C5 -29°; S2-N4-C5-C6 84°; O1-S2-C12-C13 10° | 0.05
3: O1-S2-N4-C5 163°; S2-N4-C5-C6 153°; O1-S2-C12-C13 -141° | 0.13
4: O1-S2-N4-C5 -18°; S2-N4-C5-C6 170°; O1-S2-C12-C13 172° | 0.69
5: O1-S2-N4-C5 30°; S2-N4-C5-C6 66°; O1-S2-C12-C13 37° | 1.14